**Conformers (computed, gas phase, atoms numbered as in the SMILES, hydrogens last, from a machine-learned potential, ±0.4 kJ/mol)**

**C1C[C@H]2Cc3nnsc3C[C@@H]2CCO1**

{"conformer": "1", "shape": "differs in other angles", "delta_e_kj_per_mol": 0.0}
{"conformer": "2", "shape": "differs in other angles", "delta_e_kj_per_mol": 6.9}
{"conformer": "3", "shape": "differs in other angles", "delta_e_kj_per_mol": 14.9}

**C=CCC[C@H](C=C)N(C)C**

{"conformer": "1", "shape": "C1-C2-C3-C4 -115°; C2-C3-C4-C5 63°; C3-C4-C5-C6 -179°; C4-C5-C6-C7 124°; C4-C5-N8-C9 -165°", "delta_e_kj_per_mol": 0.0}
{"conformer": "2", "shape": "C1-C2-C3-C4 -117°; C2-C3-C4-C5 179°; C3-C4-C5-C6 67°; C4-C5-C6-C7 105°; C4-C5-N8-C9 -177°", "delta_e_kj_per_mol": 1.7}
{"conformer": "3", "shape": "C1-C2-C3-C4 117°; C2-C3-C4-C5 177°; C3-C4-C5-C6 67°; C4-C5-C6-C7 104°; C4-C5-N8-C9 -56°", "delta_e_kj_per_mol": 2.1}
{"conformer": "4", "shape": "C1-C2-C3-C4 120°; C2-C3-C4-C5 179°; C3-C4-C5-C6 -69°; C4-C5-C6-C7 125°; C4-C5-N8-C9 67°", "delta_e_kj_per_mol": 3.3}
{"conformer": "5", "shape": "C1-C2-C3-C4 -5°; C2-C3-C4-C5 -73°; C3-C4-C5-C6 -77°; C4-C5-C6-C7 120°; C4-C5-N8-C9 -169°", "delta_e_kj_per_mol": 4.4}

**C#CC(=C)/C=C/N**

{"conformer": "1", "shape": "C2-C3-C5-C6 1°; C5-C6-N7-H13 153°", "delta_e_kj_per_mol": 0.0}
{"conformer": "2", "shape": "C2-C3-C5-C6 -145°; C5-C6-N7-H13 -15°", "delta_e_kj_per_mol": 13.2}

**C#CC(=C)/C=C\N**

{"conformer": "1", "shape": "C2-C3-C5-C6 6°; C5-C6-N7-H13 -17°", "delta_e_kj_per_mol": 0.0}
{"conformer": "2", "shape": "C2-C3-C5-C6 -148°; C5-C6-N7-H13 153°", "delta_e_kj_per_mol": 6.4}
{"conformer": "3", "shape": "C2-C3-C5-C6 -140°; C5-C6-N7-H13 -160°", "delta_e_kj_per_mol": 13.5}